**Acidities, calculated (gas phase, 298.15 K, ±0.5 kcal/mol)**

COC(=O)CCCNC(C)=O

{"ion_formed": "COC(=O)[CH-]CCNC(C)=O", "atom": "C", "deprotonation_enthalpy_kcal_per_mol": 355.8}
{"ion_formed": "COC(=O)CCC[N-]C(C)=O", "atom": "N", "deprotonation_enthalpy_kcal_per_mol": 357.4}
{"ion_formed": "[CH2-]C(=O)NCCCC(=O)OC", "atom": "C", "deprotonation_enthalpy_kcal_per_mol": 372.6}

COC(=O)CCCS(C)(=O)=O

{"ion_formed": "COC(=O)[CH-]CCS(C)(=O)=O", "atom": "C", "deprotonation_enthalpy_kcal_per_mol": 357.8}
{"ion_formed": "[CH2-]S(=O)(=O)CCCC(=O)OC", "atom": "C", "deprotonation_enthalpy_kcal_per_mol": 365.5}
{"ion_formed": "COC(=O)CC[CH-]S(C)(=O)=O", "atom": "C", "deprotonation_enthalpy_kcal_per_mol": 365.8}

COC(=O)CCCSC

{"ion_formed": "COC(=O)[CH-]CCSC", "atom": "C", "deprotonation_enthalpy_kcal_per_mol": 366.9}

COC(=O)CCC[N+](=O)[O-]

{"ion_formed": "COC(=O)CC[CH-][N+](=O)[O-]", "atom": "C", "deprotonation_enthalpy_kcal_per_mol": 352.4}
{"ion_formed": "COC(=O)[CH-]CC[N+](=O)[O-]", "atom": "C", "deprotonation_enthalpy_kcal_per_mol": 358.8}

COCCCCC=O

{"ion_formed": "COCCC[CH-]C=O", "atom": "C", "deprotonation_enthalpy_kcal_per_mol": 361.5}

COCCCCCCO

{"ion_formed": "COCCCCCC[O-]", "atom": "O", "deprotonation_enthalpy_kcal_per_mol": 375.4}

COCCCCOC(C)=O

{"ion_formed": "[CH2-]C(=O)OCCCCOC", "atom": "C", "deprotonation_enthalpy_kcal_per_mol": 369.2}

COCCCCS

{"ion_formed": "COCCCC[S-]", "atom": "S", "deprotonation_enthalpy_kcal_per_mol": 352.7}